Calculated electron affinities of radicals (isolated molecules, 298.15 K, ±2 kJ/mol):

radical: anion, electron affinity (kJ/mol)
- CCc1cnccc1[NH]: CCc1cnccc1[NH-], 218.5
- Cc1ccc(C[NH])nc1: Cc1ccc(C[NH-])nc1, 92.8